## Computed conformers of Cc1nc(F)nc2nc(O)nnc12 (isolated molecules, atoms numbered as in the SMILES, hydrogens last, machine-learned potential, ±0.1 kcal/mol)

| conformer | shape | ΔE (kcal/mol) |
| --- | --- | --- |
| 1 | N8-C9-O10-H17 0° | 0.00 |
| 2 | N8-C9-O10-H17 -180° | 0.05 |